Calculated reaction energies (gas phase, 298.15 K, from a machine-learned potential, ±3 kJ/mol)

reaction: type; heat of reaction (kJ/mol)
FC(F)(F)COCOCBr + ammonia, N → NCOCOCC(F)(F)F + hydrogen bromide, Br: exchange of bromine for amino; 0.9
CC(=O)ONCC(F)F + chlorine, ClCl → CC(=O)ONC(Cl)C(F)F + hydrogen chloride, Cl: chlorination of a saturated carbon; -121.3
CCCSCCc1ccccc1 + chlorine, ClCl → CCCSCC(Cl)c1ccccc1 + hydrogen chloride, Cl: chlorination of a saturated carbon; -126.9
O=[N+]([O-])C1CCCC1CC1CCCC1 + chlorine, ClCl → O=[N+]([O-])C1CC(Cl)CC1CC1CCCC1 + hydrogen chloride, Cl: chlorination of a saturated carbon; -126.9
CCCC(C(=O)O)c1ccc(C#N)cc1 + nitric acid, O[N+](=O)[O-] → CCCC(C(=O)O)c1ccc(C#N)cc1[N+](=O)[O-] + water, O: nitration of the aromatic ring with nitric acid; -102.2
NC(=O)C1COC(C=O)C1 + methanol, CO → COC(O)C1CC(C(N)=O)CO1: addition of methanol to the carbonyl group; -65.7
O=S(=O)(NC1CCCOC1)C1NCCC(Br)N1 + chlorine, ClCl → O=S(=O)(NC1CCC(Cl)OC1)C1NCCC(Br)N1 + hydrogen chloride, Cl: chlorination of a saturated carbon; -130.8